Bond strengths, calculated (gas phase, 298.15 K, machine-learned potential, ±0.4 kcal/mol):

**CN(C)C=CF**

bond,radicals formed,bond dissociation enthalpy (kcal/mol)
C-F,[CH]=CN(C)C + fluorine atom ([F]),120.9
C-H,CN(C)C=[C]F + hydrogen atom ([H]),113.3
C-H,CN(C)[C]=CF + hydrogen atom ([H]),104.6
C-N,C[N]C + [CH]=CF,95.1
C-H,[CH2]N(C)C=CF + hydrogen atom ([H]),91.6
C-N,methyl radical ([CH3]) + C[N]C=CF,65.3

**CN(C)C=CN**

bond,radicals formed,bond dissociation enthalpy (kcal/mol)
C-H,CN(C)C=[C]N + hydrogen atom ([H]),107.5
C-H,CN(C)[C]=CN + hydrogen atom ([H]),105.0
C-N,[CH]=CN(C)C + amino radical ([NH2]),100.0
C-N,C[N]C + [CH]=CN,93.8
C-H,[CH2]N(C)C=CN + hydrogen atom ([H]),92.9
N-H,CN(C)C=C[NH] + hydrogen atom ([H]),80.4
C-N,methyl radical ([CH3]) + C[N]C=CN,57.4

**CN(C)C=CP(=O)(O)O**

bond,radicals formed,bond dissociation enthalpy (kcal/mol)
O-P,CN(C)C=C[P](=O)O + hydroxyl radical ([OH]),119.9
C-H,CN(C)C=[C]P(=O)(O)O + hydrogen atom ([H]),111.4
C-H,CN(C)[C]=CP(=O)(O)O + hydrogen atom ([H]),108.5
C-P,[CH]=CN(C)C + O=[P](O)O,108.3
O-H,CN(C)C=CP([O])(=O)O + hydrogen atom ([H]),105.3
C-N,C[N]C + [CH]=CP(=O)(O)O,101.1
C-H,[CH2]N(C)C=CP(=O)(O)O + hydrogen atom ([H]),91.5
C-N,methyl radical ([CH3]) + C[N]C=CP(=O)(O)O,70.4

**CN(C)C=C[SiH3]**

bond,radicals formed,bond dissociation enthalpy (kcal/mol)
C-H,CN(C)[C]=C[SiH3] + hydrogen atom ([H]),106.0
C-H,CN(C)C=[C][SiH3] + hydrogen atom ([H]),105.5
C-Si,[CH]=CN(C)C + [SiH3],101.4
C-N,C[N]C + [CH]=C[SiH3],96.0
C-H,[CH2]N(C)C=C[SiH3] + hydrogen atom ([H]),90.8
Si-H,CN(C)C=C[SiH2] + hydrogen atom ([H]),89.6
C-N,methyl radical ([CH3]) + C[N]C=C[SiH3],70.0